A distorted molecule, calculated positions (Å) and forces (eV/Å, ±0.009). Atoms in the order of the SMILES, hydrogens last

C=C(/C=C/CF)[N+](=O)[O-]:

Energy above the relaxed shape: 0.249 eV

C1: at (0.380, 1.422, 1.978); force (-2.298, -0.717, 1.191)
C2: at (0.564, 0.744, 0.864); force (1.292, 0.581, -1.144)
C3: at (-0.416, -0.021, 0.158); force (-1.400, -0.208, 1.035)
C4: at (-0.302, -0.726, -0.949); force (1.668, 0.066, -1.277)
C5: at (-1.364, -1.529, -1.537); force (-2.090, -1.274, -0.071)
F6: at (-2.549, -1.519, -0.745); force (0.803, 0.249, -0.354)
N7: at (1.938, 0.925, 0.245); force (-1.164, -0.547, 2.348)
O8: at (2.845, 1.022, 1.051); force (0.598, 0.164, -0.117)
O9: at (2.031, 0.938, -0.943); force (0.309, 0.154, -1.853)
H10: at (1.154, 1.933, 2.467); force (0.815, 0.652, 0.385)
H11: at (-0.612, 1.324, 2.492); force (1.101, 0.264, -0.614)
H12: at (-1.377, -0.078, 0.690); force (0.421, 0.092, -0.247)
H13: at (0.642, -0.699, -1.531); force (-0.750, -0.114, 0.428)
H14: at (-1.129, -2.603, -1.618); force (0.349, 0.452, 0.038)
H15: at (-1.692, -1.208, -2.535); force (0.347, 0.186, 0.253)